## Calculated geometry and vibrations (gas phase, Å, at the energy minimum)

### OB(O)[C@H]1C[N@@]1O, C2H6BNO3

13
OB(O)[C@H]1C[N@@]1O C2H6BNO3
O 0.175 1.496 -1.117
H -0.180 -2.536 0.400
O 1.875 -0.024 0.345
O -2.077 1.324 -0.463
C 0.128 -1.562 0.051
H 1.040 1.147 -0.869
H 2.409 0.280 1.083
H -2.159 2.055 -1.079
H 0.527 -1.518 -0.953
C -0.528 -0.324 0.578
H -1.249 -0.475 1.371
B -0.788 0.892 -0.378
N 0.826 -0.753 1.030

Frequencies (harmonic, cm-1): 73, 184, 236, 254, 319, 408, 453, 561, 598, 688, 723, 736, 756, 864, 967, 978, 1034, 1079, 1116, 1128, 1182, 1230, 1287, 1367, 1437, 1461, 1501, 3138, 3167, 3238, 3739, 3840, 3855
Zero-point energy: 2.703 eV
Entropy at 298.15 K (vibrations below 60 cm^-1 counted as 60): 347.6 J/(mol K)
Rotational constants (GHz): 4.727, 2.059, 1.615

### CN(c1nnc2ccccc2n1)c1cnccc1C(F)F, C14H11F2N5

32
CN(c1nnc2ccccc2n1)c1cnccc1C(F)F C14H11F2N5
H 0.636 -1.555 1.888
C 0.652 2.563 0.701
C -1.137 -1.800 -0.287
H 1.856 5.711 1.031
H 1.560 -1.248 -2.122
C 1.232 2.211 -0.534
H 2.490 2.878 -2.147
C -3.256 -3.273 0.550
C -2.090 -3.295 1.306
C 0.302 -2.555 1.623
C 0.215 0.213 -0.363
C 0.880 3.834 1.274
C 0.493 -1.450 -2.107
F 1.267 -3.143 0.862
H -2.470 -1.264 -1.875
H 0.418 4.059 2.225
C 2.256 4.385 -0.632
C 1.671 4.733 0.611
N -0.138 1.676 1.372
H 2.877 5.109 -1.141
N -3.397 -2.569 -0.574
N -0.360 0.516 0.856
F 0.197 -3.284 2.760
H 0.032 -0.914 -2.939
H 0.322 -2.516 -2.217
H -2.031 -3.881 2.210
H -4.118 -3.848 0.862
N -0.060 -1.039 -0.824
C 2.049 3.154 -1.199
C -1.000 -2.555 0.875
C -2.349 -1.845 -0.968
N 0.999 0.994 -1.077

Frequencies (harmonic, cm-1): 16, 33, 47, 65, 75, 107, 119, 128, 180, 185, 202, 272, 276, 294, 327, 363, 393, 427, 464, 482, 484, 533, 544, 555, 570, 585, 612, 642, 667, 723, 731, 776, 779, 787, 820, 836, 858, 886, 896, 948, 951, 972, 982, 1000, 1006, 1027, 1064, 1094, 1101, 1121, 1135, 1147, 1154, 1174, 1200, 1203, 1241, 1259, 1272, 1308, 1313, 1334, 1380, 1386, 1412, 1419, 1434, 1450, 1462, 1488, 1506, 1510, 1533, 1543, 1585, 1609, 1622, 1646, 1661, 3038, 3121, 3125, 3162, 3168, 3184, 3189, 3200, 3209, 3216, 3225
Zero-point energy: 6.461 eV
Entropy at 298.15 K (vibrations below 60 cm^-1 counted as 60): 557.4 J/(mol K)
Rotational constants (GHz): 0.647, 0.179, 0.172

### COc1ccc(CO)[nH]1, C6H9NO2

18
COc1ccc(CO)[nH]1 C6H9NO2
H -2.033 -1.253 -0.990
H 0.011 -2.368 0.420
H 0.580 1.782 0.243
C -1.805 1.715 -1.175
H 2.518 -2.109 0.862
C 2.290 -1.484 1.727
H -2.128 2.443 -0.431
N 0.135 0.886 0.159
H 1.553 -1.988 2.353
O 1.809 -0.217 1.312
H -0.679 1.854 -2.750
C -0.138 -1.326 0.209
H -2.698 1.283 -1.631
H 3.193 -1.297 2.297
C -1.207 -0.734 -0.535
O -1.052 2.474 -2.120
C -1.018 0.622 -0.556
C 0.665 -0.284 0.605

Frequencies (harmonic, cm-1): 64, 77, 137, 198, 218, 275, 310, 359, 440, 456, 487, 629, 658, 678, 739, 746, 827, 963, 992, 1005, 1039, 1062, 1098, 1189, 1196, 1211, 1245, 1276, 1304, 1350, 1422, 1448, 1473, 1500, 1500, 1511, 1519, 1589, 1648, 3029, 3040, 3092, 3098, 3166, 3246, 3274, 3678, 3830
Zero-point energy: 4.048 eV
Entropy at 298.15 K (vibrations below 60 cm^-1 counted as 60): 392.3 J/(mol K)
Rotational constants (GHz): 4.485, 0.898, 0.783

### C=CC(=O)OCCCO, C6H10O3

19
C=CC(=O)OCCCO C6H10O3
C -2.579 2.051 1.013
H -0.739 -1.802 -0.796
C -1.274 2.011 0.751
H 1.265 -2.726 0.907
H 0.590 -0.232 -1.845
H 0.223 -1.327 1.127
C 1.841 -1.035 -0.275
O -1.379 0.074 -0.639
C 0.779 -1.905 0.382
H -3.002 2.821 1.640
O 0.604 1.072 -0.236
H 2.080 0.686 -1.549
H 2.427 -1.654 -0.958
H -3.238 1.303 0.595
O -0.100 -2.484 -0.559
H -0.576 2.734 1.145
C -0.721 0.944 -0.113
C 1.281 0.117 -1.082
H 2.519 -0.648 0.489

Frequencies (harmonic, cm-1): 59, 86, 140, 149, 181, 240, 273, 373, 397, 467, 520, 560, 583, 667, 790, 828, 850, 884, 970, 995, 1012, 1013, 1076, 1086, 1115, 1136, 1218, 1238, 1279, 1328, 1334, 1396, 1405, 1423, 1440, 1450, 1471, 1508, 1517, 1682, 1763, 3018, 3041, 3087, 3094, 3099, 3149, 3161, 3212, 3261, 3760
Zero-point energy: 4.326 eV
Entropy at 298.15 K (vibrations below 60 cm^-1 counted as 60): 399.5 J/(mol K)
Rotational constants (GHz): 2.964, 1.023, 0.868